A relaxed molecule: calculated positions (Å); atoms in no particular order

atom,x (Å),y (Å),z (Å)
C1,-0.774,-1.656,1.549
C2,0.275,-0.552,1.634
O3,-1.207,-1.876,0.219
H4,1.807,-0.342,-3.283
H5,-0.352,-2.601,1.886
H6,-1.622,-1.415,2.199
H7,0.984,-0.219,-1.034
H8,0.627,-0.485,2.665
H9,-0.874,1.302,1.953
C10,-0.291,0.768,1.210
H11,-0.668,2.276,-0.184
H12,1.127,-0.833,1.016
C13,0.604,1.393,-2.323
S14,1.407,0.838,-3.770
C15,0.523,0.753,-1.145
H16,-1.516,-1.032,-0.125
H17,0.139,2.363,-2.454
C18,-0.188,1.319,-0.013

Bonds of each atom but hydrogen, with their lengths:
C1: C2 1.525, O3 1.416, H5 1.088, H6 1.095
C2: C1 1.525, H8 1.091, C10 1.498, H12 1.089
O3: C1 1.416, H16 0.962
C10: C2 1.498, H9 1.085, C18 1.345
C13: S14 1.745, C15 1.343, H17 1.084
S14: H4 1.338, C13 1.745
C15: H7 1.081, C13 1.343, C18 1.452
C18: C10 1.345, H11 1.084, C15 1.452

Double bonds: C10=C18, C13=C15

C10=C18 Z: C2 and C15 on the same side
C15=C13 E: C18 and S14 on opposite sides

SMILES: OCC/C=C\C=C\S

Atoms in the order of the SMILES: O3, C1, C2, C10, C18, C15, C13, S14